Calculated conformers (gas phase, atoms numbered as in the SMILES, hydrogens last, ±0.4 kJ/mol)

C[C@H]1Cc2cnncc2[C@@H](O)[C@@H]1Nc1ccccc1

conformer	shape	ΔE (kJ/mol)
1	C9-C10-O11-H29 172°; C10-C12-N13-C14 145°; C12-N13-C14-C15 141°	0.0
2	C9-C10-O11-H29 173°; C10-C12-N13-C14 139°; C12-N13-C14-C15 138°	0.2
3	C9-C10-O11-H29 170°; C10-C12-N13-C14 -88°; C12-N13-C14-C15 -149°	7.1
4	C9-C10-O11-H29 175°; C10-C12-N13-C14 80°; C12-N13-C14-C15 42°	8.6
5	C9-C10-O11-H29 -158°; C10-C12-N13-C14 -41°; C12-N13-C14-C15 -53°	9.6

C=C[C@H](CC(=O)O)S/C=C/P(C)C

conformer	shape	ΔE (kJ/mol)
1	C1-C2-C3-C4 9°; C2-C3-C4-C5 167°; C3-C4-C5-O6 -32°; C4-C5-O7-H20 177°; C2-C3-S8-C9 61°	0.0
2	C1-C2-C3-C4 9°; C2-C3-C4-C5 68°; C3-C4-C5-O6 33°; C4-C5-O7-H20 -177°; C2-C3-S8-C9 63°	0.7
3	C1-C2-C3-C4 -109°; C2-C3-C4-C5 71°; C3-C4-C5-O6 29°; C4-C5-O7-H20 -177°; C2-C3-S8-C9 67°	7.0
4	C1-C2-C3-C4 1°; C2-C3-C4-C5 71°; C3-C4-C5-O6 31°; C4-C5-O7-H20 -177°; C2-C3-S8-C9 -71°	7.9
5	C1-C2-C3-C4 -117°; C2-C3-C4-C5 58°; C3-C4-C5-O6 -123°; C4-C5-O7-H20 -179°; C2-C3-S8-C9 67°	9.1

C=C[C@H](CC(=O)O)S/C=C\P(C)C

conformer	shape	ΔE (kJ/mol)
1	C1-C2-C3-C4 7°; C2-C3-C4-C5 70°; C3-C4-C5-O6 35°; C4-C5-O7-H20 -178°; C2-C3-S8-C9 -163°	0.0
2	C1-C2-C3-C4 -123°; C2-C3-C4-C5 59°; C3-C4-C5-O6 -124°; C4-C5-O7-H20 -180°; C2-C3-S8-C9 -64°	0.1
3	C1-C2-C3-C4 -123°; C2-C3-C4-C5 166°; C3-C4-C5-O6 -35°; C4-C5-O7-H20 178°; C2-C3-S8-C9 -68°	0.2
4	C1-C2-C3-C4 8°; C2-C3-C4-C5 64°; C3-C4-C5-O6 -132°; C4-C5-O7-H20 180°; C2-C3-S8-C9 -161°	1.1
5	C1-C2-C3-C4 -124°; C2-C3-C4-C5 176°; C3-C4-C5-O6 132°; C4-C5-O7-H20 -180°; C2-C3-S8-C9 -69°	2.1